Distorted molecules: computed positions (Å) and forces (eV/Å, ±0.009); atoms in the order of the SMILES, hydrogens last

**C=C(C)/C=N/OC(=O)Cc1cccs1**

Energy above the relaxed shape: 3.21 eV

atom x y z Fx Fy Fz
C1 2.64 -2.68 1.14 -0.04 0.01 0.00
C2 1.84 -1.61 1.18 0.03 -0.02 -0.01
C3 2.33 -0.22 1.43 -0.01 -0.01 0.03
C4 0.41 -1.80 0.97 0.03 -0.02 0.00
N5 -0.38 -0.79 0.98 -0.02 0.00 -0.01
O6 -1.70 -1.24 0.76 0.01 0.04 0.00
C7 -2.60 -0.22 0.60 -0.18 -0.12 -0.08
O8 -3.75 -0.52 0.43 0.10 0.05 0.06
C9 -2.08 1.20 0.59 -0.20 -0.17 -0.41
C10 -1.34 1.48 -0.69 2.32 3.11 8.39
C11 -1.39 1.24 -1.88 -13.40 -10.42 -4.85
C12 -0.73 1.52 -2.93 5.24 2.96 -4.57
C13 0.24 2.31 -2.40 1.71 1.17 -0.29
S14 0.06 2.47 -0.70 1.76 1.37 0.73
H15 3.70 -2.59 1.29 0.01 0.00 0.00
H16 2.24 -3.67 0.96 0.01 0.01 0.00
H17 3.41 -0.21 1.53 0.00 0.00 0.00
H18 2.04 0.44 0.61 0.00 0.01 -0.02
H19 1.88 0.20 2.33 0.01 0.00 -0.01
H20 0.02 -2.81 0.79 0.00 0.02 0.00
H21 -2.95 1.84 0.68 0.03 -0.02 -0.04
H22 -1.43 1.36 1.45 0.07 0.02 -0.10
H23 -2.49 0.40 -2.16 2.78 2.11 0.73
H24 -0.80 1.29 -3.98 -0.37 -0.21 0.32
H25 1.05 2.81 -2.91 0.13 0.11 0.12

**C/C(=C/[SiH3])[C@@H]1CO1**

Energy above the relaxed shape: 4.69 eV

atom x y z Fx Fy Fz
C1 2.06 -0.68 0.88 -10.66 -12.80 -12.08
C2 0.64 -0.28 0.41 -0.02 3.69 0.64
C3 0.32 1.05 0.62 -6.32 -4.16 -2.87
Si4 -1.67 1.68 0.55 4.96 0.90 -0.20
C5 -0.25 -1.16 -0.34 0.22 -3.77 -1.99
C6 -0.65 -0.79 -1.80 1.88 -0.68 1.35
O7 -1.64 -0.74 -0.78 2.03 -0.01 1.13
H8 2.58 -0.09 1.18 10.00 12.53 6.87
H9 2.59 -1.01 -0.21 -0.97 0.50 2.72
H10 1.95 -1.57 1.39 0.36 -1.71 1.39
H11 0.94 1.37 1.27 4.06 3.42 3.95
H12 -1.58 3.00 1.21 -0.28 -0.01 0.25
H13 -2.56 0.85 1.23 -1.31 -1.10 0.55
H14 -1.61 2.01 -0.83 -1.03 0.04 -1.19
H15 0.03 -2.35 -0.07 -1.67 3.13 -0.93
H16 -0.08 0.16 -2.07 -1.49 -1.16 -0.12
H17 -0.80 -1.63 -2.52 0.24 1.19 0.52

**C=C(/C=C/C1CCC1)CC#N**

Energy above the relaxed shape: 8.80 eV

atom x y z Fx Fy Fz
C1 2.11 2.39 -1.33 1.43 1.84 -1.91
C2 1.37 1.90 -0.37 -1.59 -3.77 -5.84
C3 0.52 0.63 -0.91 2.63 3.84 3.08
C4 -0.02 -0.09 0.05 -2.42 -2.07 0.43
C5 -0.70 -1.36 -0.49 -2.37 2.35 10.84
C6 -0.62 -2.64 0.55 -0.45 -5.36 -22.04
C7 -2.02 -2.84 0.25 -4.80 -6.77 2.45
C8 -2.26 -1.47 0.03 0.02 4.05 0.84
C9 1.52 2.34 0.95 -10.10 -10.51 2.84
C10 2.25 3.34 1.16 11.81 16.91 5.90
N11 2.98 4.40 1.53 -5.99 -8.85 -3.25
H12 2.67 3.30 -1.17 0.50 0.11 0.26
H13 2.20 2.06 -2.37 -0.60 -0.30 0.46
H14 0.53 0.37 -1.96 0.22 0.21 0.26
H15 -0.21 0.23 1.20 0.83 -0.94 -3.03
H16 -0.77 -1.51 -1.44 0.67 -1.19 -5.81
H17 0.02 -3.27 -0.15 -0.06 -0.12 2.56
H18 -0.47 -2.41 1.34 4.26 4.79 17.27
H19 -2.71 -3.43 1.06 1.62 1.68 -1.00
H20 -2.35 -3.59 -0.55 1.25 1.46 0.08
H21 -2.46 -0.85 1.01 0.68 -1.16 -1.84
H22 -3.03 -1.24 -0.64 -1.09 0.76 -1.10
H23 1.70 1.28 1.56 0.21 2.67 -0.84
H24 0.23 2.44 1.34 3.36 0.35 -0.60